**Conformers (computed, isolated molecules, atoms numbered as in the SMILES, hydrogens last, from a machine-learned potential, ±0.004 eV)**

COc1cnc(CN)nc1

| conformer | shape | relative energy (eV) |
| --- | --- | --- |
| 1 | C1-O2-C3-C4 -180°; N5-C6-C7-N8 -35°; C6-C7-N8-H17 -64° | 0.000 |
| 2 | C1-O2-C3-C4 0°; N5-C6-C7-N8 33°; C6-C7-N8-H17 -49° | 0.001 |
| 3 | C1-O2-C3-C4 0°; N5-C6-C7-N8 141°; C6-C7-N8-H17 52° | 0.029 |

CC(C)(C)CC(=O)c1cccc(C(C)(C)C)c1

| conformer | shape | relative energy (eV) |
| --- | --- | --- |
| 1 | C1-C2-C5-C6 62°; C2-C5-C6-O7 0°; C5-C6-C8-C9 0°; C11-C12-C13-C14 -179° | 0.000 |
| 2 | C1-C2-C5-C6 -179°; C2-C5-C6-O7 -1°; C5-C6-C8-C9 1°; C11-C12-C13-C14 120° | 0.001 |
| 3 | C1-C2-C5-C6 62°; C2-C5-C6-O7 83°; C5-C6-C8-C9 176°; C11-C12-C13-C14 -1° | 0.007 |
| 4 | C1-C2-C5-C6 180°; C2-C5-C6-O7 0°; C5-C6-C8-C9 180°; C11-C12-C13-C14 -180° | 0.008 |
| 5 | C1-C2-C5-C6 -61°; C2-C5-C6-O7 79°; C5-C6-C8-C9 0°; C11-C12-C13-C14 -180° | 0.010 |

N=C(CC1CCC1)c1cccs1

| conformer | shape | relative energy (eV) |
| --- | --- | --- |
| 1 | N1-C2-C3-C4 100°; C2-C3-C4-C5 -68°; N1-C2-C8-C9 176° | 0.000 |
| 2 | N1-C2-C3-C4 3°; C2-C3-C4-C5 175°; N1-C2-C8-C9 -180° | 0.001 |
| 3 | N1-C2-C3-C4 -84°; C2-C3-C4-C5 -70°; N1-C2-C8-C9 -175° | 0.032 |
| 4 | N1-C2-C3-C4 89°; C2-C3-C4-C5 -57°; N1-C2-C8-C9 -180° | 0.033 |
| 5 | N1-C2-C3-C4 -5°; C2-C3-C4-C5 -71°; N1-C2-C8-C9 -177° | 0.048 |

C=C[C@@H](OC/C=C/OC(F)(F)F)C(F)F

| conformer | shape | relative energy (eV) |
| --- | --- | --- |
| 1 | C1-C2-C3-O4 3°; C2-C3-O4-C5 -141°; C3-O4-C5-C6 71°; O4-C5-C6-C7 -120°; C6-C7-O8-C9 -178° | 0.000 |
| 2 | C1-C2-C3-O4 -7°; C2-C3-O4-C5 -86°; C3-O4-C5-C6 -72°; O4-C5-C6-C7 121°; C6-C7-O8-C9 171° | 0.006 |
| 3 | C1-C2-C3-O4 123°; C2-C3-O4-C5 -69°; C3-O4-C5-C6 -65°; O4-C5-C6-C7 120°; C6-C7-O8-C9 168° | 0.008 |
| 4 | C1-C2-C3-O4 -7°; C2-C3-O4-C5 -85°; C3-O4-C5-C6 170°; O4-C5-C6-C7 -1°; C6-C7-O8-C9 172° | 0.017 |
| 5 | C1-C2-C3-O4 123°; C2-C3-O4-C5 -73°; C3-O4-C5-C6 175°; O4-C5-C6-C7 -3°; C6-C7-O8-C9 176° | 0.032 |

C=C[C@@H](OC/C=C\OC(F)(F)F)C(F)F

| conformer | shape | relative energy (eV) |
| --- | --- | --- |
| 1 | C1-C2-C3-O4 1°; C2-C3-O4-C5 -140°; C3-O4-C5-C6 71°; O4-C5-C6-C7 -120°; C6-C7-O8-C9 179° | 0.000 |
| 2 | C1-C2-C3-O4 124°; C2-C3-O4-C5 -70°; C3-O4-C5-C6 177°; O4-C5-C6-C7 131°; C6-C7-O8-C9 -173° | 0.031 |
| 3 | C1-C2-C3-O4 131°; C2-C3-O4-C5 -137°; C3-O4-C5-C6 72°; O4-C5-C6-C7 -120°; C6-C7-O8-C9 180° | 0.049 |
| 4 | C1-C2-C3-O4 -11°; C2-C3-O4-C5 -82°; C3-O4-C5-C6 174°; O4-C5-C6-C7 125°; C6-C7-O8-C9 -173° | 0.066 |

COC(=O)C(=O)/C=C/[C@@H](O)CC#N

| conformer | shape | relative energy (eV) |
| --- | --- | --- |
| 1 | C1-O2-C3-O4 1°; O2-C3-C5-O6 0°; C3-C5-C7-C8 -178°; C7-C8-C9-O10 0°; C8-C9-O10-H20 -174° | 0.000 |
| 2 | C1-O2-C3-O4 0°; O2-C3-C5-O6 0°; C3-C5-C7-C8 180°; C7-C8-C9-O10 2°; C8-C9-O10-H20 62° | 0.016 |
| 3 | C1-O2-C3-O4 0°; O2-C3-C5-O6 -9°; C3-C5-C7-C8 -180°; C7-C8-C9-O10 129°; C8-C9-O10-H20 -57° | 0.034 |
| 4 | C1-O2-C3-O4 0°; O2-C3-C5-O6 7°; C3-C5-C7-C8 178°; C7-C8-C9-O10 -5°; C8-C9-O10-H20 -60° | 0.034 |